Bond dissociation enthalpies, calculated (gas phase, 298.15 K, some bonds left out, ±0.5 kcal/mol):

C=CCCCCCC(=O)OC

{"bond": "C-C", "radicals_formed": "[CH]=C (vinyl radical) + [CH2]CCCCC(=O)OC", "bond_dissociation_enthalpy_kcal_per_mol": 100.1}
{"bond": "C-C", "radicals_formed": "[CH2]C=C (allyl radical) + [CH2]CCCC(=O)OC", "bond_dissociation_enthalpy_kcal_per_mol": 74.4}
{"bond": "C-C", "radicals_formed": "[CH2]CC=C + [CH2]CCC(=O)OC", "bond_dissociation_enthalpy_kcal_per_mol": 89.5}
{"bond": "C-C", "radicals_formed": "[CH2]CCC=C + [CH2]CC(=O)OC", "bond_dissociation_enthalpy_kcal_per_mol": 89.2}
{"bond": "C-C", "radicals_formed": "[CH2]CCCC=C + [CH2]C(=O)OC", "bond_dissociation_enthalpy_kcal_per_mol": 85.9}
{"bond": "C-C", "radicals_formed": "[CH2]CCCCC=C + CO[C]=O", "bond_dissociation_enthalpy_kcal_per_mol": 93.9}
{"bond": "C-O", "radicals_formed": "C=CCCCCC[C]=O + C[O] (methoxy radical)", "bond_dissociation_enthalpy_kcal_per_mol": 100.1}
{"bond": "C-O", "radicals_formed": "C=CCCCCCC([O])=O + [CH3] (methyl radical)", "bond_dissociation_enthalpy_kcal_per_mol": 87.2}
{"bond": "C-H", "radicals_formed": "[CH]=CCCCCCC(=O)OC + [H] (hydrogen atom)", "bond_dissociation_enthalpy_kcal_per_mol": 111.0}
{"bond": "C-H", "radicals_formed": "C=[C]CCCCCC(=O)OC + [H] (hydrogen atom)", "bond_dissociation_enthalpy_kcal_per_mol": 107.4}
{"bond": "C-H", "radicals_formed": "C=C[CH]CCCCC(=O)OC + [H] (hydrogen atom)", "bond_dissociation_enthalpy_kcal_per_mol": 85.4}
{"bond": "C-H", "radicals_formed": "C=CC[CH]CCCC(=O)OC + [H] (hydrogen atom)", "bond_dissociation_enthalpy_kcal_per_mol": 97.9}
{"bond": "C-H", "radicals_formed": "C=CCCC[CH]CC(=O)OC + [H] (hydrogen atom)", "bond_dissociation_enthalpy_kcal_per_mol": 99.1}
{"bond": "C-H", "radicals_formed": "C=CCCCC[CH]C(=O)OC + [H] (hydrogen atom)", "bond_dissociation_enthalpy_kcal_per_mol": 93.4}
{"bond": "C-H", "radicals_formed": "[CH2]OC(=O)CCCCCC=C + [H] (hydrogen atom)", "bond_dissociation_enthalpy_kcal_per_mol": 99.4}

CSC1CC(Br)OC1=O

{"bond": "C-S", "radicals_formed": "[CH3] (methyl radical) + O=C1OC(Br)CC1[S]", "bond_dissociation_enthalpy_kcal_per_mol": 76.1}
{"bond": "C-S", "radicals_formed": "C[S] + O=C1[CH]CC(Br)O1", "bond_dissociation_enthalpy_kcal_per_mol": 67.1}
{"bond": "C-Br", "radicals_formed": "CSC1C[CH]OC1=O + [Br] (bromine atom)", "bond_dissociation_enthalpy_kcal_per_mol": 68.1}
{"bond": "C-H", "radicals_formed": "[CH2]SC1CC(Br)OC1=O + [H] (hydrogen atom)", "bond_dissociation_enthalpy_kcal_per_mol": 95.5}
{"bond": "C-H", "radicals_formed": "CS[C]1CC(Br)OC1=O + [H] (hydrogen atom)", "bond_dissociation_enthalpy_kcal_per_mol": 83.8}
{"bond": "C-H", "radicals_formed": "CSC1[CH]C(Br)OC1=O + [H] (hydrogen atom)", "bond_dissociation_enthalpy_kcal_per_mol": 97.2}
{"bond": "C-H", "radicals_formed": "CSC1C[C](Br)OC1=O + [H] (hydrogen atom)", "bond_dissociation_enthalpy_kcal_per_mol": 97.8}

N#Cc1ccccc1C=O

{"bond": "C-C", "radicals_formed": "[C]#N + O=Cc1[c]cccc1", "bond_dissociation_enthalpy_kcal_per_mol": 132.1}
{"bond": "C-C", "radicals_formed": "N#Cc1[c]cccc1 + [CH]=O (formyl radical)", "bond_dissociation_enthalpy_kcal_per_mol": 98.6}
{"bond": "C-H", "radicals_formed": "N#Cc1[c]cccc1C=O + [H] (hydrogen atom)", "bond_dissociation_enthalpy_kcal_per_mol": 114.8}
{"bond": "C-H", "radicals_formed": "N#Cc1c[c]ccc1C=O + [H] (hydrogen atom)", "bond_dissociation_enthalpy_kcal_per_mol": 113.6}
{"bond": "C-H", "radicals_formed": "N#Cc1cc[c]cc1C=O + [H] (hydrogen atom)", "bond_dissociation_enthalpy_kcal_per_mol": 113.3}
{"bond": "C-H", "radicals_formed": "N#Cc1ccc[c]c1C=O + [H] (hydrogen atom)", "bond_dissociation_enthalpy_kcal_per_mol": 115.6}
{"bond": "C-H", "radicals_formed": "N#Cc1ccccc1[C]=O + [H] (hydrogen atom)", "bond_dissociation_enthalpy_kcal_per_mol": 92.0}